**Conformers, calculated (gas phase, atoms numbered as in the SMILES, hydrogens last, ±0.1 kcal/mol)**

**C=C[C@H]1CC[C@](NCC#N)(SCC(C)(C)C[C@H](C)S(C)(=O)=O)O1**

| conformer | shape | ΔE (kcal/mol) |
| --- | --- | --- |
| 1 | C1-C2-C3-C4 123°; C5-C6-N7-C8 173°; C6-N7-C8-C9 90°; C5-C6-S11-C12 -151°; C6-S11-C12-C13 120° | 0.00 |
| 2 | C1-C2-C3-C4 -122°; C5-C6-N7-C8 61°; C6-N7-C8-C9 170°; C5-C6-S11-C12 69°; C6-S11-C12-C13 -125° | 0.27 |
| 3 | C1-C2-C3-C4 122°; C5-C6-N7-C8 -78°; C6-N7-C8-C9 -85°; C5-C6-S11-C12 -166°; C6-S11-C12-C13 125° | 2.05 |
| 4 | C1-C2-C3-C4 -108°; C5-C6-N7-C8 -179°; C6-N7-C8-C9 90°; C5-C6-S11-C12 -96°; C6-S11-C12-C13 -110° | 2.39 |
| 5 | C1-C2-C3-C4 14°; C5-C6-N7-C8 168°; C6-N7-C8-C9 -176°; C5-C6-S11-C12 -71°; C6-S11-C12-C13 -178° | 3.63 |

**C=C[C@H]1CC[C@](NCC#N)(SCC(C)(C)C[C@@H](C)S(C)(=O)=O)O1**

| conformer | shape | ΔE (kcal/mol) |
| --- | --- | --- |
| 1 | C1-C2-C3-C4 -119°; C5-C6-N7-C8 55°; C6-N7-C8-C9 159°; C5-C6-S11-C12 -171°; C6-S11-C12-C13 -140°; hydrogen bond N7-H···O21 1.95 Å | 0.00 |
| 2 | C1-C2-C3-C4 -110°; C5-C6-N7-C8 48°; C6-N7-C8-C9 64°; C5-C6-S11-C12 54°; C6-S11-C12-C13 145° | 6.97 |
| 3 | C1-C2-C3-C4 -113°; C5-C6-N7-C8 -71°; C6-N7-C8-C9 -157°; C5-C6-S11-C12 -159°; C6-S11-C12-C13 -116° | 8.17 |
| 4 | C1-C2-C3-C4 120°; C5-C6-N7-C8 -75°; C6-N7-C8-C9 -180°; C5-C6-S11-C12 -173°; C6-S11-C12-C13 138° | 8.18 |
| 5 | C1-C2-C3-C4 -106°; C5-C6-N7-C8 179°; C6-N7-C8-C9 179°; C5-C6-S11-C12 74°; C6-S11-C12-C13 -177° | 9.23 |